Conformers, computed (isolated molecules, atoms numbered as in the SMILES, hydrogens last, machine-learned potential, ±0.4 kJ/mol):

CS(=O)(=O)[C@H]1C[N@@]1B(O)O:

conformer: shape | relative energy (kJ/mol)
1: C1-S2-C5-C6 -154°; C6-N7-B8-O9 -47°; N7-B8-O9-H17 8°; N7-B8-O10-H18 177° | 0.0
2: C1-S2-C5-C6 98°; C6-N7-B8-O9 -53°; N7-B8-O9-H17 -178°; N7-B8-O10-H18 -17°; hydrogen bond O10-H···O4 2.17 Å | 1.2
3: C1-S2-C5-C6 -155°; C6-N7-B8-O9 -44°; N7-B8-O9-H17 -176°; N7-B8-O10-H18 179° | 9.8

CS(=O)(=O)[C@H]1C[N@]1C(F)F:

1: C1-S2-C5-C6 -131°; C6-N7-C8-F9 -34° | 0.0
2: C1-S2-C5-C6 -128°; C6-N7-C8-F9 -33° | 4.9
3: C1-S2-C5-C6 -127°; C6-N7-C8-F9 93° | 6.7
4: C1-S2-C5-C6 94°; C6-N7-C8-F9 -34° | 13.6

CS(=O)(=O)[C@H]1C[N@@]1C(F)F:

1: C1-S2-C5-C6 -151°; C6-N7-C8-F9 -94° | 0.0
2: C1-S2-C5-C6 8°; C6-N7-C8-F9 18° | 13.5
3: C1-S2-C5-C6 86°; C6-N7-C8-F9 -91° | 13.6
4: C1-S2-C5-C6 124°; C6-N7-C8-F9 -99° | 18.3
5: C1-S2-C5-C6 90°; C6-N7-C8-F9 -138° | 18.4

CS(=O)(=O)[C@H]1C[N@]1CF:

1: C1-S2-C5-C6 -130°; C6-N7-C8-F9 -34° | 0.0
2: C1-S2-C5-C6 -30°; C6-N7-C8-F9 -33° | 4.7
3: C1-S2-C5-C6 96°; C6-N7-C8-F9 -34° | 6.1
4: C1-S2-C5-C6 -79°; C6-N7-C8-F9 -33° | 9.5